Calculated effects of one substituent (isolated molecules, 298.15 K, from a machine-learned potential, ±0.6 kcal/mol):

Bond dissociation enthalpy:

substituent	molecule	product	bond dissociation enthalpy (kcal/mol)
formyl	CC(=O)OCNS(=O)(=O)c1cccc(C=O)c1	CC(=O)OCN[S](=O)=O + O=Cc1c[c]ccc1	85.6
cyano	CC(=O)OCNS(=O)(=O)c1cccc(C#N)c1	CC(=O)OCN[S](=O)=O + N#Cc1c[c]ccc1	85.7
carboxy	CC(=O)OCNS(=O)(=O)c1cccc(C(=O)O)c1	CC(=O)OCN[S](=O)=O + O=C(O)c1c[c]ccc1	83.6
carbamoyl	CC(=O)OCNS(=O)(=O)c1cccc(C(N)=O)c1	CC(=O)OCN[S](=O)=O + NC(=O)c1c[c]ccc1	87.7
methyl	CC(=O)OCNS(=O)(=O)c1cccc(C)c1	CC(=O)OCN[S](=O)=O + Cc1c[c]ccc1	87.4
fluoro	CC(=O)OCNS(=O)(=O)c1cccc(F)c1	CC(=O)OCN[S](=O)=O + Fc1c[c]ccc1	86.0
bromo	CC(=O)OCNS(=O)(=O)c1cccc(Br)c1	CC(=O)OCN[S](=O)=O + Brc1c[c]ccc1	86.1
mercapto	CC(=O)OCNS(=O)(=O)c1cccc(S)c1	CC(=O)OCN[S](=O)=O + Sc1c[c]ccc1	87.0
amino	CC(=O)OCNS(=O)(=O)c1cccc(N)c1	CC(=O)OCN[S](=O)=O + Nc1c[c]ccc1	87.4
acetyl	CC(=O)OCNS(=O)(=O)c1cccc(C(C)=O)c1	CC(=O)OCN[S](=O)=O + CC(=O)c1c[c]ccc1	87.1
hydroxymethyl	CC(=O)OCNS(=O)(=O)c1cccc(CO)c1	CC(=O)OCN[S](=O)=O + OCc1c[c]ccc1	87.9
isopropyl	CC(=O)OCNS(=O)(=O)c1cccc(C(C)C)c1	CC(=O)OCN[S](=O)=O + CC(C)c1c[c]ccc1	88.0

substituent	molecule	product	bond dissociation enthalpy (kcal/mol)
chloromethyl	OCC(Cl)CCl	O[CH]C(Cl)CCl + [H]	95.3
mercapto	OCC(S)Cl	O[CH]C(S)Cl + [H]	94.5
H	OCCCl	O[CH]CCl + [H]	94.3
silyl	OCC([SiH3])Cl	O[CH]C([SiH3])Cl + [H]	93.1
ethynyl	C#CC(Cl)CO	C#CC(Cl)[CH]O + [H]	94.2
4-chlorophenyl	OCC(Cl)c1ccc(Cl)cc1	O[CH]C(Cl)c1ccc(Cl)cc1 + [H]	94.4
methoxycarbonyl	COC(=O)C(Cl)CO	COC(=O)C(Cl)[CH]O + [H]	93.7
phenyl	OCC(Cl)c1ccccc1	O[CH]C(Cl)c1ccccc1 + [H]	94.4
4-fluorophenyl	OCC(Cl)c1ccc(F)cc1	O[CH]C(Cl)c1ccc(F)cc1 + [H]	94.4
hydroxymethyl	OCC(Cl)CO	O[CH]C(Cl)CO + [H]	93.8
benzyl	OCC(Cl)Cc1ccccc1	O[CH]C(Cl)Cc1ccccc1 + [H]	95.7
fluoromethyl	OCC(Cl)CF	O[CH]C(Cl)CF + [H]	94.4

Oxidation of the C(=O)-H group with hydrogen peroxide with OO:

substituent	molecule	product	reaction enthalpy (kcal/mol)
trifluoromethoxy	O=CC(CC1CC1)OC(F)(F)F	O=C(O)C(CC1CC1)OC(F)(F)F + O	-87.3
cyanomethyl	N#CCC(C=O)CC1CC1	N#CCC(CC1CC1)C(=O)O + O	-88.2
2-hydroxyethyl	O=CC(CCO)CC1CC1	O=C(O)C(CCO)CC1CC1 + O	-89.1
4-methoxyphenyl	COc1ccc(C(C=O)CC2CC2)cc1	COc1ccc(C(CC2CC2)C(=O)O)cc1 + O	-87.8
aminomethyl	NCC(C=O)CC1CC1	NCC(CC1CC1)C(=O)O + O	-89.5
nitro	O=CC(CC1CC1)[N+](=O)[O-]	O=C(O)C(CC1CC1)[N+](=O)[O-] + O	-86.6
H	O=CCCC1CC1	O=C(O)CCC1CC1 + O	-88.9